## Reaction energies (calculated, isolated molecules, 298.15 K, machine-learned potential, ±0.8 kcal/mol)

{"reaction": "Cc1cc(O)ccc1S + nitric acid, O[N+](=O)[O-] = Cc1cc(O)c([N+](=O)[O-])cc1S + water, O", "type": "nitration of the aromatic ring with nitric acid", "reaction_enthalpy_kcal_per_mol": -33.7, "gibbs_energy_of_reaction_kcal_per_mol": -31.5}
{"reaction": "Cc1cc(O)ccc1S + chlorine, ClCl = Cc1cc(O)cc(Cl)c1S + hydrogen chloride, Cl", "type": "chlorination of the aromatic ring", "reaction_enthalpy_kcal_per_mol": -29.3, "gibbs_energy_of_reaction_kcal_per_mol": -28.5}
{"reaction": "Cc1cc(O)ccc1S + nitric acid, O[N+](=O)[O-] = Cc1c(S)ccc(O)c1[N+](=O)[O-] + water, O", "type": "nitration of the aromatic ring with nitric acid", "reaction_enthalpy_kcal_per_mol": -28.7, "gibbs_energy_of_reaction_kcal_per_mol": -26.3}
{"reaction": "Cc1cc(O)ccc1S + chlorine, ClCl = Oc1ccc(S)c(CCl)c1 + hydrogen chloride, Cl", "type": "chlorination of a saturated carbon", "reaction_enthalpy_kcal_per_mol": -27.8, "gibbs_energy_of_reaction_kcal_per_mol": -26.8}
{"reaction": "Cc1cc(O)ccc1S + chlorine, ClCl = Cc1cc(O)c(Cl)cc1S + hydrogen chloride, Cl", "type": "chlorination of the aromatic ring", "reaction_enthalpy_kcal_per_mol": -30.5, "gibbs_energy_of_reaction_kcal_per_mol": -29.8}
{"reaction": "Cc1cc(S(C)(=O)=O)ccc1C(C)(C)C + methane, C = isobutane, CC(C)C + Cc1ccc(S(C)(=O)=O)cc1C", "type": "exchange of groups with methane", "reaction_enthalpy_kcal_per_mol": -2.9, "gibbs_energy_of_reaction_kcal_per_mol": -5.7}
{"reaction": "Cc1cc(S(C)(=O)=O)ccc1C(C)(C)C + chlorine, ClCl = Cc1cc(S(C)(=O)=O)c(Cl)cc1C(C)(C)C + hydrogen chloride, Cl", "type": "chlorination of the aromatic ring", "reaction_enthalpy_kcal_per_mol": -26.3, "gibbs_energy_of_reaction_kcal_per_mol": -25.4}
{"reaction": "Cc1cc(S(C)(=O)=O)ccc1C(C)(C)C + chlorine, ClCl = Cc1c(C(C)(C)C)ccc(S(C)(=O)=O)c1Cl + hydrogen chloride, Cl", "type": "chlorination of the aromatic ring", "reaction_enthalpy_kcal_per_mol": -25.0, "gibbs_energy_of_reaction_kcal_per_mol": -23.9}
{"reaction": "Cc1cc(S(C)(=O)=O)ccc1C(C)(C)C + chlorine, ClCl = CC(C)(C)c1ccc(S(C)(=O)=O)cc1CCl + hydrogen chloride, Cl", "type": "chlorination of a saturated carbon", "reaction_enthalpy_kcal_per_mol": -27.1, "gibbs_energy_of_reaction_kcal_per_mol": -26.3}
{"reaction": "Cc1cc(S(C)(=O)=O)ccc1C(C)(C)C + nitric acid, O[N+](=O)[O-] = Cc1c(C(C)(C)C)ccc(S(C)(=O)=O)c1[N+](=O)[O-] + water, O", "type": "nitration of the aromatic ring with nitric acid", "reaction_enthalpy_kcal_per_mol": -22.9, "gibbs_energy_of_reaction_kcal_per_mol": -20.9}
{"reaction": "Cc1cc(S(C)(=O)=O)ccc1C(C)(C)C + chlorine, ClCl = Cc1cc(S(=O)(=O)CCl)ccc1C(C)(C)C + hydrogen chloride, Cl", "type": "chlorination of a saturated carbon", "reaction_enthalpy_kcal_per_mol": -23.4, "gibbs_energy_of_reaction_kcal_per_mol": -22.6}
{"reaction": "Cc1cc(S(C)(=O)=O)ccc1C(C)(C)C + methane, C = ethane, CC + Cc1cc(S(C)(=O)=O)ccc1C(C)C", "type": "exchange of groups with methane", "reaction_enthalpy_kcal_per_mol": -0.8, "gibbs_energy_of_reaction_kcal_per_mol": -2.6}
{"reaction": "Cc1cc(S(C)(=O)=O)ccc1C(C)(C)C + nitric acid, O[N+](=O)[O-] = Cc1cc(S(C)(=O)=O)cc([N+](=O)[O-])c1C(C)(C)C + water, O", "type": "nitration of the aromatic ring with nitric acid", "reaction_enthalpy_kcal_per_mol": -19.4, "gibbs_energy_of_reaction_kcal_per_mol": -17.6}
{"reaction": "Cc1cc(S(C)(=O)=O)ccc1CN + nitric acid, O[N+](=O)[O-] = Cc1c(CN)ccc(S(C)(=O)=O)c1[N+](=O)[O-] + water, O", "type": "nitration of the aromatic ring with nitric acid", "reaction_enthalpy_kcal_per_mol": -22.9, "gibbs_energy_of_reaction_kcal_per_mol": -20.9}
{"reaction": "Cc1cc(S(C)(=O)=O)ccc1CN + chlorine, ClCl = Cc1cc(S(=O)(=O)CCl)ccc1CN + hydrogen chloride, Cl", "type": "chlorination of a saturated carbon", "reaction_enthalpy_kcal_per_mol": -22.7, "gibbs_energy_of_reaction_kcal_per_mol": -22.2}
{"reaction": "Cc1cc(S(C)(=O)=O)ccc1CN + chlorine, ClCl = Cc1cc(S(C)(=O)=O)c(Cl)cc1CN + hydrogen chloride, Cl", "type": "chlorination of the aromatic ring", "reaction_enthalpy_kcal_per_mol": -25.8, "gibbs_energy_of_reaction_kcal_per_mol": -25.0}
{"reaction": "Cc1cc(S(C)(=O)=O)ccc1CN + chlorine, ClCl = Cc1c(CN)ccc(S(C)(=O)=O)c1Cl + hydrogen chloride, Cl", "type": "chlorination of the aromatic ring", "reaction_enthalpy_kcal_per_mol": -25.1, "gibbs_energy_of_reaction_kcal_per_mol": -24.2}
{"reaction": "Cc1cc(S(C)(=O)=O)ccc1CN + nitric acid, O[N+](=O)[O-] = Cc1cc(S(C)(=O)=O)cc([N+](=O)[O-])c1CN + water, O", "type": "nitration of the aromatic ring with nitric acid", "reaction_enthalpy_kcal_per_mol": -26.9, "gibbs_energy_of_reaction_kcal_per_mol": -24.9}
{"reaction": "Cc1cc(S(C)(=O)=O)ccc1CN + methane, C = methylamine, CN + Cc1ccc(S(C)(=O)=O)cc1C", "type": "exchange of groups with methane", "reaction_enthalpy_kcal_per_mol": 3.4, "gibbs_energy_of_reaction_kcal_per_mol": 1.2}
{"reaction": "Cc1cc(S(C)(=O)=O)ccc1CN + chlorine, ClCl = CS(=O)(=O)c1ccc(CN)c(CCl)c1 + hydrogen chloride, Cl", "type": "chlorination of a saturated carbon", "reaction_enthalpy_kcal_per_mol": -27.6, "gibbs_energy_of_reaction_kcal_per_mol": -26.8}
{"reaction": "Cc1cc(S)ccc1C(C)C + chlorine, ClCl = Cc1cc(S)ccc1C(C)(C)Cl + hydrogen chloride, Cl", "type": "chlorination of a saturated carbon", "reaction_enthalpy_kcal_per_mol": -28.6, "gibbs_energy_of_reaction_kcal_per_mol": -26.8}
{"reaction": "Cc1cc(S)ccc1C(C)C + chlorine, ClCl = Cc1cc(S)c(Cl)cc1C(C)C + hydrogen chloride, Cl", "type": "chlorination of the aromatic ring", "reaction_enthalpy_kcal_per_mol": -29.8, "gibbs_energy_of_reaction_kcal_per_mol": -28.9}
{"reaction": "Cc1cc(S)ccc1C(C)C + methane, C = propane, CCC + Cc1ccc(S)cc1C", "type": "exchange of groups with methane", "reaction_enthalpy_kcal_per_mol": 2.4, "gibbs_energy_of_reaction_kcal_per_mol": 0.4}
{"reaction": "Cc1cc(S)ccc1C(C)C + nitric acid, O[N+](=O)[O-] = Cc1cc(S)cc([N+](=O)[O-])c1C(C)C + water, O", "type": "nitration of the aromatic ring with nitric acid", "reaction_enthalpy_kcal_per_mol": -25.2, "gibbs_energy_of_reaction_kcal_per_mol": -23.1}
{"reaction": "Cc1cc(S)ccc1C(C)C + chlorine, ClCl = Cc1cc(S)ccc1C(C)CCl + hydrogen chloride, Cl", "type": "chlorination of a saturated carbon", "reaction_enthalpy_kcal_per_mol": -29.3, "gibbs_energy_of_reaction_kcal_per_mol": -28.5}
{"reaction": "Cc1cc(S)ccc1C(C)C + chlorine, ClCl = Cc1cc(S)cc(Cl)c1C(C)C + hydrogen chloride, Cl", "type": "chlorination of the aromatic ring", "reaction_enthalpy_kcal_per_mol": -26.8, "gibbs_energy_of_reaction_kcal_per_mol": -25.9}
{"reaction": "Cc1cc(S)ccc1C(C)C + nitric acid, O[N+](=O)[O-] = Cc1cc(S)c([N+](=O)[O-])cc1C(C)C + water, O", "type": "nitration of the aromatic ring with nitric acid", "reaction_enthalpy_kcal_per_mol": -28.8, "gibbs_energy_of_reaction_kcal_per_mol": -26.5}
{"reaction": "Cc1ccc(C(=O)O)c(-c2ccccc2)c1 = Cc1cccc(-c2ccccc2)c1 + carbon dioxide, O=C=O", "type": "loss of carbon dioxide", "reaction_enthalpy_kcal_per_mol": -8.2, "gibbs_energy_of_reaction_kcal_per_mol": -18.9}
{"reaction": "Cc1ccc(C(=O)O)c(-c2ccccc2)c1 + nitric acid, O[N+](=O)[O-] = Cc1ccc(C(=O)O)c(-c2ccc([N+](=O)[O-])cc2)c1 + water, O", "type": "nitration of the aromatic ring with nitric acid", "reaction_enthalpy_kcal_per_mol": -31.0, "gibbs_energy_of_reaction_kcal_per_mol": -29.4}
{"reaction": "Cc1ccc(C(=O)O)c(-c2ccccc2)c1 + chlorine, ClCl = Cc1ccc(C(=O)O)c(-c2ccccc2Cl)c1 + hydrogen chloride, Cl", "type": "chlorination of the aromatic ring", "reaction_enthalpy_kcal_per_mol": -29.7, "gibbs_energy_of_reaction_kcal_per_mol": -28.8}
{"reaction": "Cc1ccc(C(=O)O)c(-c2ccccc2)c1 + nitric acid, O[N+](=O)[O-] = Cc1cc(-c2ccccc2)c(C(=O)O)cc1[N+](=O)[O-] + water, O", "type": "nitration of the aromatic ring with nitric acid", "reaction_enthalpy_kcal_per_mol": -27.6, "gibbs_energy_of_reaction_kcal_per_mol": -25.3}
{"reaction": "Cc1ccc(C(=O)O)c(-c2ccccc2)c1 + methanol, CO = COC(=O)c1ccc(C)cc1-c1ccccc1 + water, O", "type": "esterification with methanol", "reaction_enthalpy_kcal_per_mol": -5.6, "gibbs_energy_of_reaction_kcal_per_mol": -4.4}
{"reaction": "Cc1ccc(C(=O)O)c(-c2ccccc2)c1 + methylamine, CN = CNC(=O)c1ccc(C)cc1-c1ccccc1 + water, O", "type": "condensation of the acid with methylamine", "reaction_enthalpy_kcal_per_mol": -8.8, "gibbs_energy_of_reaction_kcal_per_mol": -8.3}
{"reaction": "Cc1ccc(C(=O)O)c(-c2ccccc2)c1 + chlorine, ClCl = Cc1cc(-c2ccccc2)c(C(=O)O)cc1Cl + hydrogen chloride, Cl", "type": "chlorination of the aromatic ring", "reaction_enthalpy_kcal_per_mol": -29.6, "gibbs_energy_of_reaction_kcal_per_mol": -28.5}
{"reaction": "Cc1ccc(C(=O)O)c(-c2ccccc2)c1 + methane, C = Cc1ccc(C)c(-c2ccccc2)c1 + formic acid, O=CO", "type": "exchange of groups with methane", "reaction_enthalpy_kcal_per_mol": 7.8, "gibbs_energy_of_reaction_kcal_per_mol": 5.1}
{"reaction": "Cc1ccc(C(F)(F)F)c(Br)c1 + methane, C = Cc1ccc(C)c(Br)c1 + fluoroform, FC(F)F", "type": "exchange of groups with methane", "reaction_enthalpy_kcal_per_mol": 1.5, "gibbs_energy_of_reaction_kcal_per_mol": -0.6}
{"reaction": "Cc1ccc(C(F)(F)F)c(Br)c1 + chlorine, ClCl = FC(F)(F)c1ccc(CCl)cc1Br + hydrogen chloride, Cl", "type": "chlorination of a saturated carbon", "reaction_enthalpy_kcal_per_mol": -25.9, "gibbs_energy_of_reaction_kcal_per_mol": -24.8}
{"reaction": "Cc1ccc(C(F)(F)F)c(Br)c1 + chlorine, ClCl = Cc1cc(Cl)c(C(F)(F)F)c(Br)c1 + hydrogen chloride, Cl", "type": "chlorination of the aromatic ring", "reaction_enthalpy_kcal_per_mol": -21.3, "gibbs_energy_of_reaction_kcal_per_mol": -20.5}
{"reaction": "Cc1ccc(C(F)(F)F)c(Br)c1 + nitric acid, O[N+](=O)[O-] = Cc1cc(Br)c(C(F)(F)F)c([N+](=O)[O-])c1 + water, O", "type": "nitration of the aromatic ring with nitric acid", "reaction_enthalpy_kcal_per_mol": -18.8, "gibbs_energy_of_reaction_kcal_per_mol": -17.3}
{"reaction": "Cc1ccc(C(F)(F)F)c(Br)c1 + chlorine, ClCl = Cc1cc(Br)c(C(F)(F)F)cc1Cl + hydrogen chloride, Cl", "type": "chlorination of the aromatic ring", "reaction_enthalpy_kcal_per_mol": -28.9, "gibbs_energy_of_reaction_kcal_per_mol": -27.8}
{"reaction": "Cc1ccc(C(F)(F)F)c(Br)c1 + nitric acid, O[N+](=O)[O-] = Cc1ccc(C(F)(F)F)c(Br)c1[N+](=O)[O-] + water, O", "type": "nitration of the aromatic ring with nitric acid", "reaction_enthalpy_kcal_per_mol": -22.6, "gibbs_energy_of_reaction_kcal_per_mol": -20.9}
{"reaction": "Cc1ccc(C(F)(F)F)c(Br)c1 + hydrogen chloride, Cl = Cc1ccc(C(F)(F)F)c(Cl)c1 + hydrogen bromide, Br", "type": "exchange of bromine for chlorine", "reaction_enthalpy_kcal_per_mol": 0.8, "gibbs_energy_of_reaction_kcal_per_mol": 0.7}